Proton affinities, computed (gas phase, 298.15 K, from a machine-learned potential, ±2 kJ/mol):

CC1CCN(Cl)C1:

ion formed: atom, proton affinity (kJ/mol)
- CC1CC[NH+](Cl)C1: N, 892.8

CS(=O)CSCc1ccc(F)cc1:

- CS(=[OH+])CSCc1ccc(F)cc1: O, 898.1

CC(C)(C)c1ccc(CO)cc1:

- CC(C)(C)c1ccc(C[OH2+])cc1: O, 813.7

O=C(CO)NCC(F)(F)F:

- OCC(=[OH+])NCC(F)(F)F: O, 856.4

CCCOC(=O)C(N)Cl:

- CCCOC(=O)C([NH3+])Cl: N, 863.8
- CCCOC(=[OH+])C(N)Cl: O, 837.8

OCCC(O)CC1CCC1:

- OCCC([OH2+])CC1CCC1: O, 883.5

C#Cc1ccc(C(=O)O)cc1OC:

- C#Cc1ccc(C(O)=[OH+])cc1OC: O, 832.5
- C#Cc1ccc(C(=O)O)cc1[OH+]C: O, 789.3

COC(=O)C(C)N:

- COC(=[OH+])C(C)N: O, 880.9